Tautomeric equilibria (computed, gas phase, 298.15 K, ±1.5 to 4 kJ/mol)

tautomer A: tautomer B; ΔH (A to B) (kJ/mol); ΔG (A to B) (kJ/mol); B at equilibrium (%)
O=C(NCO)c1cccc(-c2ccccc2)c1: OCN=C(O)c1cccc(-c2ccccc2)c1; 55; 55; <1
CC(=O)C(C)CCC(=O)O: CC(O)=C(C)CCC(=O)O; 34; 38; <1
CC(=O)C(C)CCC(=O)O: C=C(O)C(C)CC=C(O)O; 154; 159; <1
CC(=O)C(C)CCC(=O)O: C=C(O)C(C)CCC(=O)O; 48; 55; <1
CC(=O)C(C)CCC(=O)O: CC(O)=C(C)CC=C(O)O; 142; 144; <1
c1cc(NCc2nncc3c4c(ccc23)CC4)ccn1: c1cc(=NCc2nncc3c4c(ccc23)CC4)cc[nH]1; 57; 59; <1
COP(=O)(CC(=O)OC[N+](=O)[O-])OC: COP(=O)(C=C(O)OC=[N+]([O-])O)OC; 119; 120; <1
COP(=O)(CC(=O)OC[N+](=O)[O-])OC: COP(=O)(CC(=O)OC=[N+]([O-])O)OC; 77; 73; <1
COP(=O)(CC(=O)OC[N+](=O)[O-])OC: COP(=O)(C=C(O)OC[N+](=O)[O-])OC; 45; 49; <1
N#CCOC(=O)NCC=O: N#CCOC(=O)NC=CO; 23; 26; <1
N#CCOC(=O)NCC=O: N#CCOC(O)=NC=CO; 91; 94; <1
N#CCOC(=O)NCC=O: N#CCOC(O)=NCC=O; 84; 88; <1
O=C(O)C1CCNN1: OC(O)=C1CCNN1; 99; 97; <1